## Computed conformers (isolated molecules, atoms numbered as in the SMILES, hydrogens last, machine-learned potential, ±0.1 kcal/mol)

### C#CCOCOCC=C

conformer: shape | energy above the lowest (kcal/mol)
1: C2-C3-O4-C5 69°; C3-O4-C5-O6 66°; O4-C5-O6-C7 69°; C5-O6-C7-C8 74°; O6-C7-C8-C9 -121° | 0.00
2: C2-C3-O4-C5 67°; C3-O4-C5-O6 65°; O4-C5-O6-C7 68°; C5-O6-C7-C8 -179°; O6-C7-C8-C9 1° | 0.12
3: C2-C3-O4-C5 -68°; C3-O4-C5-O6 -65°; O4-C5-O6-C7 -68°; C5-O6-C7-C8 -177°; O6-C7-C8-C9 -128° | 0.36
4: C2-C3-O4-C5 180°; C3-O4-C5-O6 -65°; O4-C5-O6-C7 -67°; C5-O6-C7-C8 -72°; O6-C7-C8-C9 121° | 0.91
5: C2-C3-O4-C5 178°; C3-O4-C5-O6 66°; O4-C5-O6-C7 67°; C5-O6-C7-C8 179°; O6-C7-C8-C9 0° | 1.14

### CC[C@H]1C(=O)NC(=O)[C@H]1Cc1ccccc1

1: C1-C2-C3-C4 -51°; C7-C9-C10-C11 -171°; C9-C10-C11-C12 -125° | 0.00
2: C1-C2-C3-C4 159°; C7-C9-C10-C11 -164°; C9-C10-C11-C12 -122° | 0.34
3: C1-C2-C3-C4 168°; C7-C9-C10-C11 54°; C9-C10-C11-C12 -73° | 0.83
4: C1-C2-C3-C4 169°; C7-C9-C10-C11 48°; C9-C10-C11-C12 -79° | 0.88
5: C1-C2-C3-C4 75°; C7-C9-C10-C11 59°; C9-C10-C11-C12 111° | 1.07